Electron affinities of radicals (computed, gas phase, 298.15 K, ±2 kJ/mol)

| radical | anion | electron affinity (kJ/mol) |
| --- | --- | --- |
| COC(=O)[N]C(=S)NC#N | COC(=O)[N-]C(=S)NC#N | 353.6 |
| COC(=O)NC(=S)[N]C#N | COC(=O)NC(=S)[N-]C#N | 352.1 |
| CC(C)[C]1CC(CN)CCC1=O | CC(C)[C-]1CC(CN)CCC1=O | 162.1 |
| CC(C)C1CC(C[NH])CCC1=O | CC(C)C1CC(C[NH-])CCC1=O | 104.5 |
| CC(C)C1CC(CN)C[CH]C1=O | CC(C)C1CC(CN)C[CH-]C1=O | 170.9 |